Enthalpies of isomers, computed (gas phase, 298.15 K)

**C12H14O (±0.2 kcal/mol)**

isomer,relative enthalpy (kcal/mol)
CC/C=C/c1cccc(C(C)=O)c1,0.0
CC/C=C\c1cccc(C(C)=O)c1,1.8

**C7H11NO4 (±0.2 kcal/mol)**

isomer,relative enthalpy (kcal/mol)
CN(C)COC(=O)/C=C\C(=O)O,2.2
CN(C)COC(=O)/C=C/C(=O)O,0.0

**C9H12OS (±0.2 kcal/mol)**

isomer,relative enthalpy (kcal/mol)
CS/C=C/C=C/C=C/C(C)=O,0.0
CS/C=C/C=C/C=C\C(C)=O,1.7
CS/C=C/C=C\C=C\C(C)=O,1.4
CS/C=C/C=C\C=C/C(C)=O,3.8

**C11H9NO2 (±0.6 kcal/mol)**

isomer,relative enthalpy (kcal/mol)
N#Cc1ccc(C(=O)C[C@@H]2CO2)cc1,59.2
COC(=O)c1cccc2ncccc12,16.8
Cc1cc(C(=O)O)c2ncccc2c1,0.0
COC(=O)/C=C/c1ccc(C#N)cc1,33.9
CC(=O)c1cc2cccc(C=O)c2[nH]1,14.6
CC(=O)c1ccc2ccc(O)cc2n1,15.9
C=Cc1ccc2cc(C(N)=O)oc2c1,25.8
O=c1cc(Oc2ccccc2)cc[nH]1,26.1
C(=N\c1ccccc1)/Oc1ccoc1,59.8
c1ccc(-c2cc([C@@H]3CO3)no2)cc1,82.3
COC(=O)c1ccc2cccnc2c1,14.8
NC(=O)c1cccc(-c2ccco2)c1,21.0

**C13H16O2 (±0.7 kcal/mol)**

isomer,relative enthalpy (kcal/mol)
CCc1cccc(C(=O)OCC2CC2)c1,16.2
CCCOC(=O)c1cccc(C2CC2)c1,15.2
CC(C)(C)CC(=O)c1cccc(C=O)c1,5.0
C=Cc1cccc(C(=O)OCC(C)C)c1,6.4
CC(=O)CC(=O)c1cccc(C(C)C)c1,1.6
CC(=O)c1cccc(C(=O)CC(C)C)c1,0.0

**C12H19BN4O3 (±0.3 kcal/mol)**

isomer,relative enthalpy (kcal/mol)
O=C(N[C@@]12C[C@@]1(B(O)O)CCCCCN2)c1cn[nH]c1,8.9
O=C(N[C@@]12C[C@]1(B(O)O)CCCCCN2)c1cn[nH]c1,0.0